**Geometry and vibrations (calculated, gas phase, Å, at the energy minimum)**

CN[C@@H]1[C@@H](C#N)CCCN[C@H]1COC, C10H19N3O:

Harmonic vibrations (cm^-1): 36, 67, 96, 100, 121, 127, 144, 180, 215, 233, 255, 271, 284, 299, 326, 352, 388, 444, 477, 485, 508, 554, 594, 687, 732, 780, 839, 853, 887, 907, 952, 976, 998, 1012, 1034, 1083, 1095, 1107, 1116, 1145, 1159, 1172, 1180, 1188, 1203, 1207, 1226, 1240, 1247, 1274, 1290, 1309, 1323, 1328, 1366, 1376, 1391, 1400, 1404, 1413, 1426, 1462, 1482, 1489, 1495, 1500, 1503, 1504, 1510, 1512, 1517, 1524, 1548, 2281, 2937, 2977, 2980, 3001, 3029, 3032, 3035, 3045, 3050, 3060, 3066, 3071, 3080, 3084, 3095, 3124, 3141, 3534, 3541
Zero-point energy: 772 kJ/mol
Entropy at 298.15 K (vibrations below 60 cm^-1 counted as 60): 505.2 J/(mol K)
Rotational constants (GHz): 0.921, 0.503, 0.429

33
CN[C@@H]1[C@@H](C#N)CCCN[C@H]1COC C10H19N3O
C 0.600 1.298 -2.351
H -0.699 1.964 -0.899
C 0.577 0.638 0.025
H 2.261 1.841 3.465
H 1.625 0.920 -2.334
H 1.515 0.172 -0.291
H -0.922 -2.154 2.330
C 1.414 1.156 3.569
C -0.428 -0.511 0.262
C -2.403 0.097 -1.086
C -0.467 -2.632 1.453
H -1.762 -1.819 -0.738
H 0.617 2.222 -2.931
O 1.157 0.485 2.355
C -0.522 -1.008 -2.287
C -0.303 0.290 -3.054
H -1.114 -0.203 1.067
H 1.097 -1.397 1.212
H -1.265 -3.077 0.860
C 0.835 1.393 1.321
H 0.428 -1.488 -2.040
N 0.315 -1.704 0.647
H -1.272 0.755 -3.254
H -0.064 1.964 1.590
H 0.134 0.057 -4.027
H 1.650 0.403 4.315
H 0.176 -3.442 1.790
H 1.652 2.103 1.164
N -3.257 0.875 -1.160
H -1.071 -1.700 -2.925
N 0.254 1.636 -0.978
H 0.539 1.726 3.893
C -1.297 -0.858 -0.965

CN[C@H]1[C@H](C(=O)OC)[C@@H](O)OC[C@@H]1S(C)(=O)=O, C9H17NO6S:

Harmonic vibrations (cm^-1): 42, 52, 63, 79, 88, 94, 148, 153, 169, 181, 190, 200, 214, 234, 251, 267, 290, 296, 314, 334, 347, 379, 423, 463, 498, 513, 520, 534, 557, 606, 724, 751, 778, 805, 830, 891, 919, 981, 984, 1002, 1018, 1061, 1074, 1080, 1102, 1114, 1145, 1156, 1171, 1176, 1178, 1186, 1201, 1217, 1220, 1244, 1289, 1305, 1314, 1322, 1333, 1343, 1353, 1365, 1388, 1413, 1417, 1451, 1464, 1470, 1475, 1479, 1496, 1500, 1507, 1509, 1512, 1530, 1794, 2988, 2994, 3007, 3049, 3060, 3066, 3068, 3078, 3090, 3134, 3150, 3163, 3167, 3184, 3184, 3523, 3834
Zero-point energy: 731 kJ/mol
Entropy at 298.15 K (vibrations below 60 cm^-1 counted as 60): 575.9 J/(mol K)
Rotational constants (GHz): 0.690, 0.309, 0.245

34
CN[C@H]1[C@H](C(=O)OC)[C@@H](O)OC[C@@H]1S(C)(=O)=O C9H17NO6S
O 2.618 -0.865 0.318
H 0.615 -2.385 0.628
H 4.528 -0.639 1.097
H 0.196 -0.343 -0.896
S -2.578 0.144 -1.443
C 0.237 -1.785 1.466
C -3.045 1.839 -1.333
O -3.779 -0.644 -1.416
C 4.015 -0.598 0.140
H -2.177 0.376 0.867
H -1.434 -2.287 -0.445
C -1.833 -1.694 0.387
H 0.468 1.582 -2.264
N -0.040 1.620 -0.242
H 4.376 -1.373 -0.526
H -3.539 2.062 -2.276
H -2.874 -1.960 0.532
H 0.648 -3.066 2.830
O 2.523 0.943 1.649
C -1.687 -0.203 0.080
H 1.883 1.516 -1.197
H 0.140 0.232 2.103
H -2.146 2.432 -1.194
H 0.285 2.052 0.613
H 0.986 3.028 -1.390
C 0.883 1.946 -1.326
O -1.659 -0.006 -2.538
H -3.737 1.956 -0.504
H 4.156 0.386 -0.300
O 0.839 -2.140 2.663
O -1.151 -2.002 1.589
C -0.212 0.186 -0.030
C 0.514 -0.310 1.233
C 1.986 0.001 1.124

CN[C@H]1[C@@H](C(=O)OC)C[C@H]1S(=O)(=O)C1(C=O)CCCC1, C13H21NO5S:

Harmonic vibrations (cm^-1): 38, 44, 49, 60, 68, 89, 116, 128, 141, 150, 171, 179, 183, 195, 229, 238, 254, 266, 285, 300, 313, 331, 344, 354, 418, 435, 494, 523, 547, 562, 595, 603, 625, 684, 721, 735, 752, 819, 844, 854, 866, 881, 908, 927, 944, 945, 963, 984, 999, 1001, 1036, 1040, 1055, 1073, 1077, 1094, 1116, 1143, 1152, 1159, 1167, 1174, 1186, 1215, 1221, 1223, 1228, 1251, 1266, 1267, 1272, 1290, 1298, 1310, 1321, 1341, 1350, 1351, 1361, 1372, 1386, 1419, 1460, 1477, 1490, 1496, 1496, 1497, 1498, 1506, 1507, 1517, 1523, 1536, 1776, 1778, 2978, 3015, 3031, 3048, 3052, 3057, 3065, 3067, 3085, 3089, 3095, 3102, 3105, 3107, 3115, 3120, 3128, 3154, 3168, 3182, 3534
Zero-point energy: 899 kJ/mol
Entropy at 298.15 K (vibrations below 60 cm^-1 counted as 60): 618.9 J/(mol K)
Rotational constants (GHz): 0.537, 0.246, 0.218

41
CN[C@H]1[C@@H](C(=O)OC)C[C@H]1S(=O)(=O)C1(C=O)CCCC1 C13H21NO5S
H -2.465 3.228 -0.293
C -1.356 0.980 0.716
C 2.804 0.581 1.858
O 0.117 -2.492 -0.444
C -2.671 0.227 0.284
H -2.105 -0.680 -3.549
H -2.192 -1.971 0.371
O -2.958 -1.040 -1.703
C 2.482 -1.674 1.143
H -3.585 0.624 0.723
H -3.094 -2.157 -3.373
O 3.754 -0.599 -1.680
C 2.014 -0.759 -0.021
H -0.069 -0.526 1.817
N -0.726 2.008 -0.044
C -0.675 -0.406 0.920
C 2.313 0.688 0.410
H 3.475 1.394 2.126
C -3.015 -1.104 -3.134
C -1.428 3.284 0.049
H -0.653 1.723 -1.012
C -2.087 -1.046 0.927
C 3.466 -0.793 1.910
H 1.960 0.609 2.551
H 3.645 -1.158 2.920
H -1.537 1.373 1.719
H 2.442 -2.123 -1.738
O -0.009 -0.324 -1.633
C 2.787 -1.188 -1.271
C -2.872 0.197 -1.209
H 1.454 1.345 0.290
H 2.906 -2.609 0.779
H -1.412 3.626 1.084
H 1.634 -1.940 1.775
O -2.958 1.197 -1.879
H 4.422 -0.760 1.386
S 0.294 -1.065 -0.434
H 3.112 1.056 -0.233
H -0.904 4.019 -0.556
H -2.435 -1.188 1.948
H -3.877 -0.554 -3.503

CN[C@H]1[C@H](C(C)(C)CC(N)=O)CCC[C@H]1[C@@](C)(O)C(C)=O, C16H30N2O3:

Harmonic vibrations (cm^-1): 36, 48, 66, 83, 85, 108, 110, 132, 167, 171, 176, 181, 193, 204, 226, 248, 258, 270, 278, 288, 304, 309, 320, 330, 340, 341, 358, 359, 398, 406, 410, 439, 474, 501, 523, 541, 562, 576, 606, 635, 653, 669, 699, 732, 778, 787, 824, 850, 866, 880, 887, 909, 929, 948, 950, 967, 969, 984, 985, 1003, 1006, 1018, 1040, 1068, 1080, 1094, 1106, 1116, 1125, 1136, 1150, 1155, 1173, 1176, 1205, 1209, 1226, 1241, 1265, 1277, 1290, 1298, 1307, 1318, 1344, 1353, 1359, 1372, 1386, 1390, 1392, 1396, 1400, 1401, 1417, 1423, 1436, 1459, 1464, 1470, 1471, 1480, 1488, 1490, 1493, 1497, 1500, 1506, 1507, 1511, 1512, 1518, 1523, 1527, 1640, 1741, 1754, 3009, 3021, 3028, 3029, 3035, 3038, 3043, 3045, 3046, 3048, 3067, 3071, 3079, 3088, 3088, 3095, 3101, 3109, 3112, 3120, 3123, 3124, 3126, 3145, 3147, 3162, 3440, 3523, 3564, 3704
Zero-point energy: 1198 kJ/mol
Entropy at 298.15 K (vibrations below 60 cm^-1 counted as 60): 644.7 J/(mol K)
Rotational constants (GHz): 0.403, 0.296, 0.238

51
CN[C@H]1[C@H](C(C)(C)CC(N)=O)CCC[C@H]1[C@@](C)(O)C(C)=O C16H30N2O3
N 2.926 -1.522 -0.930
H 3.328 1.220 -0.176
C -0.434 -0.155 -0.444
H -0.716 -4.296 1.500
O 1.244 -1.835 1.685
C -1.456 -1.555 3.056
H 0.946 2.071 1.625
H 2.276 3.020 0.976
C -1.896 2.156 0.631
C 2.537 -0.301 -1.391
C 1.782 2.783 -1.641
H 2.149 0.220 0.641
H -1.523 -2.580 3.421
H -2.048 1.931 -1.490
H -1.238 2.632 1.356
C -0.815 -1.409 -2.517
H 3.033 -2.256 -1.606
H -2.137 -1.960 -0.019
N -1.417 -0.843 -1.310
H -2.990 0.290 0.500
C 1.270 2.653 0.764
H 1.050 3.575 -1.809
H 1.941 2.242 -2.570
H 2.721 3.258 -1.351
H -0.153 0.320 1.613
H -2.143 -0.190 -1.578
H -0.222 -3.788 -0.090
C -1.139 -1.558 1.563
H -2.562 0.761 2.126
H -0.984 3.218 -1.018
H 0.620 3.522 0.668
O 2.397 -0.077 -2.582
H 2.808 -1.765 0.040
C 0.072 -3.774 0.960
H -1.601 -1.817 -3.149
C 1.304 1.836 -0.533
O -2.199 -2.234 0.919
H 0.449 -0.788 -0.482
C -0.939 -0.133 1.006
H -2.419 -1.079 3.224
H -0.151 -2.224 -2.232
H 0.037 1.117 -2.056
C 0.172 -2.348 1.419
H -0.226 -0.694 -3.097
C 2.355 0.735 -0.300
H -2.819 2.739 0.621
H 1.032 -4.266 1.087
C -0.075 1.248 -0.976
C -1.270 2.196 -0.766
H -0.681 -1.031 3.613
C -2.193 0.734 1.101

CN[C@H]1[C@@H](C(C)(C)CC(N)=O)CCC[C@H]1[C@](C)(O)C(C)=O, C16H30N2O3:

Harmonic vibrations (cm^-1): 44, 48, 52, 63, 78, 95, 110, 126, 143, 157, 161, 181, 198, 207, 233, 243, 254, 257, 269, 280, 290, 295, 308, 318, 320, 335, 348, 383, 401, 417, 434, 453, 468, 473, 482, 501, 522, 542, 601, 622, 640, 650, 665, 707, 769, 794, 809, 835, 865, 891, 909, 917, 922, 934, 944, 955, 978, 984, 988, 1001, 1022, 1031, 1034, 1055, 1074, 1095, 1104, 1112, 1125, 1139, 1149, 1157, 1170, 1195, 1202, 1217, 1224, 1227, 1258, 1268, 1279, 1292, 1322, 1329, 1337, 1339, 1352, 1355, 1385, 1389, 1396, 1397, 1400, 1404, 1405, 1412, 1423, 1425, 1469, 1474, 1485, 1486, 1490, 1494, 1495, 1498, 1499, 1505, 1506, 1507, 1521, 1522, 1536, 1563, 1627, 1756, 1757, 2966, 2969, 3008, 3008, 3018, 3027, 3030, 3032, 3042, 3044, 3048, 3051, 3070, 3082, 3086, 3092, 3098, 3104, 3112, 3120, 3124, 3127, 3140, 3147, 3151, 3166, 3552, 3600, 3668, 3740
Zero-point energy: 1196 kJ/mol
Entropy at 298.15 K (vibrations below 60 cm^-1 counted as 60): 658.3 J/(mol K)
Rotational constants (GHz): 0.644, 0.170, 0.156

51
CN[C@H]1[C@@H](C(C)(C)CC(N)=O)CCC[C@H]1[C@](C)(O)C(C)=O C16H30N2O3
C 0.309 1.847 -3.799
H 0.489 -4.216 1.582
H -0.093 -2.411 -1.835
H -0.701 2.917 0.416
C -0.053 -0.472 0.031
H 1.602 -0.316 -2.218
C 2.002 0.618 -1.834
C -0.657 -2.578 3.275
H 2.698 0.394 -1.023
H 0.493 -3.227 0.125
C 1.610 2.910 -1.037
H -0.438 1.756 2.575
H 0.533 -0.547 2.064
H -0.725 2.725 -2.134
C -1.537 -0.014 2.037
C -0.199 1.799 -2.378
C 0.302 1.037 -0.006
H -1.733 -0.274 3.081
H 0.405 -1.050 4.299
C -0.792 -1.591 -2.043
H -1.694 -2.022 -2.476
H -0.341 -0.952 -2.801
H 1.103 1.158 0.739
O -1.784 -2.792 1.195
H -2.440 -0.271 1.482
H 0.372 -2.613 5.131
C 0.469 -2.130 4.164
H -1.815 -1.403 -0.327
C 0.917 1.573 -1.326
H 0.888 3.153 -5.246
H 2.404 2.774 -0.300
H 0.917 3.658 -0.652
H 2.569 1.081 -2.641
C -0.901 1.847 0.479
N 0.648 3.082 -4.274
C -0.362 -0.832 1.501
H 1.549 -2.795 1.476
N -1.167 -0.835 -0.852
O -1.641 -3.129 3.728
C -0.569 -2.341 1.762
H -2.298 -3.148 1.936
H -1.752 1.632 -0.172
H 0.842 -1.033 -0.260
C 0.572 -3.195 1.209
H -0.922 0.989 -2.321
H 2.065 3.305 -1.945
O 0.452 0.845 -4.477
H 1.440 -2.350 3.726
H 0.363 3.910 -3.789
H -2.137 2.046 2.239
C -1.265 1.479 1.912

CN[C@H]1[C@@H](C(C)(C)CC(N)=O)CCC[C@H]1[C@@](C)(O)C(C)=O, C16H30N2O3:

Harmonic vibrations (cm^-1): 36, 57, 60, 82, 84, 95, 110, 119, 148, 156, 165, 171, 199, 209, 215, 234, 245, 261, 272, 274, 295, 300, 313, 324, 331, 338, 350, 362, 379, 418, 430, 448, 471, 483, 503, 535, 559, 580, 609, 622, 646, 666, 689, 730, 764, 793, 818, 832, 863, 888, 894, 905, 923, 934, 954, 958, 974, 978, 988, 999, 1016, 1030, 1032, 1056, 1083, 1093, 1107, 1109, 1118, 1124, 1146, 1168, 1170, 1186, 1192, 1208, 1214, 1246, 1255, 1276, 1288, 1295, 1310, 1316, 1339, 1345, 1354, 1364, 1387, 1392, 1393, 1396, 1400, 1405, 1405, 1412, 1427, 1459, 1463, 1469, 1476, 1479, 1484, 1489, 1491, 1494, 1496, 1502, 1504, 1509, 1512, 1515, 1528, 1535, 1628, 1757, 1774, 2988, 3000, 3017, 3029, 3033, 3038, 3039, 3041, 3047, 3051, 3058, 3076, 3078, 3084, 3096, 3097, 3105, 3113, 3114, 3115, 3118, 3123, 3130, 3148, 3159, 3165, 3502, 3549, 3574, 3705
Zero-point energy: 1197 kJ/mol
Entropy at 298.15 K (vibrations below 60 cm^-1 counted as 60): 654.4 J/(mol K)
Rotational constants (GHz): 0.526, 0.206, 0.199

51
CN[C@H]1[C@@H](C(C)(C)CC(N)=O)CCC[C@H]1[C@@](C)(O)C(C)=O C16H30N2O3
C 2.446 0.677 -1.611
N -0.805 -0.971 -0.510
H 1.088 1.714 0.427
N -2.005 0.581 -3.297
H -1.062 -2.555 -1.843
H 1.992 -4.162 2.290
H -1.468 -1.929 0.951
H -1.757 -0.360 -3.545
H 0.641 0.414 2.234
H 1.148 -0.698 0.166
H -1.711 0.780 2.982
H 3.026 0.959 -0.731
C 1.121 1.446 -1.649
H -0.469 -2.392 4.344
H -2.272 2.643 1.438
H 2.305 -0.403 -1.586
H 0.564 -1.850 -1.925
C -1.464 0.705 1.924
C -0.271 -1.495 2.391
O 2.120 -1.661 2.228
C 0.368 0.949 -2.904
H -1.728 1.586 -0.711
H -1.487 -0.983 4.093
H 0.550 -4.073 1.244
H -2.882 0.925 -3.652
H 3.040 0.913 -2.495
O -1.336 -2.266 1.856
H 0.096 -2.857 -0.560
C -0.265 -2.100 -1.256
H -1.366 -0.383 -1.110
H 0.260 -0.777 4.367
C 0.991 -3.756 2.188
H 2.108 3.055 -2.700
C 1.472 2.929 -1.823
C 0.195 -0.174 0.235
C -0.922 2.048 -0.135
H 0.593 3.549 -1.967
C -0.502 -1.398 3.898
C -1.008 1.521 -3.170
H 2.026 3.285 -0.953
C 0.387 1.266 -0.289
H 0.334 -4.138 2.968
H -0.575 2.662 1.890
H 0.316 -0.138 -2.894
H 0.978 1.226 -3.768
C -1.331 2.101 1.331
H -0.815 3.056 -0.530
H -2.295 0.181 1.444
C 1.060 -2.252 2.243
O -1.248 2.708 -3.251
C -0.181 -0.104 1.734